Bonds broken and formed, computed (isolated molecules, 298.15 K, bond dissociation enthalpies in kcal/mol, ±0.6 kcal/mol):

CN(C)c1coc(C(C)(C)C)c1 + Cl → CC(C)(C)c1cc(Cl)co1 + CNC; broken C-N in CN(C)c1coc(C(C)(C)C)c1 100.2, Cl-H in Cl 103.0; formed C-Cl in CC(C)(C)c1cc(Cl)co1 100.9, N-H in CNC 93.8; ΔH 203.2 - 194.7 = 8.5 kcal/mol